Bonds broken and formed (calculated, gas phase, 298.15 K, bond dissociation enthalpies in kJ/mol, ±2 kJ/mol):

CC=NCNC(C)=O + O (water) -> CO (methanol) + CC=NCNC=O
Broken: C-C in CC=NCNC(C)=O 370.9, O-H in O (water) 496.4
Formed: C-O in CO (methanol) 384.1, C-H in CC=NCNC=O 394.8
ΔH = 867.3 - 778.9 = 88.4 kJ/mol